Calculated positions (Å), relaxed molecules. Atoms in the order of the SMILES, hydrogens last

CC(=O)OOC(=O)CC(C)(C)C

C1: at (1.108, -0.304, -4.273)
C2: at (0.768, -0.504, -2.829)
O3: at (-0.303, -0.731, -2.356)
O4: at (1.924, -0.358, -2.098)
O5: at (1.654, -0.465, -0.696)
C6: at (1.104, 0.711, -0.225)
O7: at (0.882, 1.659, -0.915)
C8: at (0.848, 0.564, 1.248)
C9: at (-0.576, 0.075, 1.590)
C10: at (-0.697, 0.098, 3.111)
C11: at (-1.622, 1.006, 0.981)
C12: at (-0.792, -1.349, 1.085)
H13: at (2.095, -0.696, -4.504)
H14: at (1.104, 0.766, -4.475)
H15: at (0.349, -0.788, -4.878)
H16: at (1.004, 1.553, 1.680)
H17: at (1.578, -0.125, 1.675)
H18: at (-1.689, -0.238, 3.414)
H19: at (0.039, -0.564, 3.572)
H20: at (-0.545, 1.104, 3.504)
H21: at (-2.619, 0.687, 1.286)
H22: at (-1.476, 2.034, 1.316)
H23: at (-1.582, 0.995, -0.107)
H24: at (-1.771, -1.707, 1.404)
H25: at (-0.750, -1.399, -0.002)
H26: at (-0.036, -2.024, 1.490)

CC/C(=C/Br)C1CC1

C1: at (-0.753, -0.991, -1.938)
C2: at (-0.151, 0.339, -1.493)
C3: at (0.692, 0.182, -0.254)
C4: at (1.999, 0.437, -0.325)
Br5: at (3.195, 0.200, 1.113)
C6: at (0.039, -0.330, 0.983)
C7: at (-0.020, 0.527, 2.216)
C8: at (-1.275, 0.239, 1.443)
H9: at (-1.371, -1.419, -1.150)
H10: at (-1.376, -0.858, -2.821)
H11: at (0.033, -1.707, -2.178)
H12: at (0.456, 0.763, -2.294)
H13: at (-0.955, 1.049, -1.292)
H14: at (2.490, 0.785, -1.221)
H15: at (0.178, -1.389, 1.160)
H16: at (0.122, 0.046, 3.171)
H17: at (0.397, 1.519, 2.136)
H18: at (-1.703, 1.049, 0.870)
H19: at (-1.996, -0.440, 1.872)